Electron affinities of radicals, computed (gas phase, 298.15 K, machine-learned potential, ±0.02 eV)

radical: anion, electron affinity (eV)
[CH2]C(=O)NCOCOCCC=C: C=CCCOCOCNC([CH2-])=O, 1.919
C=CCCOCOC[N]C(C)=O: C=CCCOCOC[N-]C(C)=O, 2.953
[C]#CCOCOCCOC: [C-]#CCOCOCCOC, 3.274